**Computed isomers (isolated molecules, 298.15 K)**

C5H11ClN2 (±0.8 kJ/mol)

| isomer | relative enthalpy (kJ/mol) |
| --- | --- |
| N[C@@H]1CCC[C@H](Cl)N1 | 7 |
| N[C@@H]1CCC[C@@H](Cl)N1 | 0 |

C10H11F3OSi (±1 kJ/mol)

| isomer | relative enthalpy (kJ/mol) |
| --- | --- |
| O/C(=C/[SiH3])Cc1ccc(C(F)(F)F)cc1 | 5 |
| O/C(=C\[SiH3])Cc1ccc(C(F)(F)F)cc1 | 0 |

C11H21NO2S (±1 kJ/mol)

| isomer | relative enthalpy (kJ/mol) |
| --- | --- |
| CN(C)[C@@H]1COC[C@@]2(O)SCC[C@]2(C)C1 | 0 |
| CN(C)[C@@H]1COC[C@]2(O)SCC[C@]2(C)C1 | 0 |
| CN(C)[C@@H]1COC[C@@]2(O)SCC[C@@]2(C)C1 | 4 |
| CN(C)[C@@H]1COC[C@]2(O)SCC[C@@]2(C)C1 | 8 |

C14H15FO (±1.1 kJ/mol)

| isomer | relative enthalpy (kJ/mol) |
| --- | --- |
| C=CO[C@@H](/C=C\c1ccc(F)cc1)C(=C)C | 5 |
| C=CO[C@@H](/C=C/c1ccc(F)cc1)C(=C)C | 0 |

C9H5F3O2 (±3 kJ/mol)

| isomer | relative enthalpy (kJ/mol) |
| --- | --- |
| FC(F)(F)c1ccc(-c2ccco2)o1 | 110 |
| Oc1ccc2cc(C(F)(F)F)oc2c1 | 20 |
| O=CC(=O)c1ccc(C(F)(F)F)cc1 | 41 |
| O=C(C(=O)C(F)F)c1ccc(F)cc1 | 94 |
| Oc1cc2ccc(C(F)(F)F)cc2o1 | 0 |

C6H10F3N3O (±2 kJ/mol)

| isomer | relative enthalpy (kJ/mol) |
| --- | --- |
| NC(=O)N1CCN(C(F)(F)F)CC1 | 5 |
| CC(=O)N(C(F)F)[C@@H]1NCN[C@H]1F | 93 |
| CC(=O)N[C@@H]1CN(C(F)(F)F)CN1 | 44 |
| O/N=C/N1CNC[C@@H](C(F)(F)F)C1 | 238 |
| NC(=O)N1CNC[C@@H](C(F)(F)F)C1 | 0 |

C6H12O5S (±0.9 kJ/mol)

| isomer | relative enthalpy (kJ/mol) |
| --- | --- |
| COC(=O)[C@@H](O)[C@H](O)C[S@@](C)=O | 0 |
| COC(=O)[C@@H](O)[C@@H](O)C[S@](C)=O | 3 |
| COC(=O)[C@@H](O)[C@@H](O)C[S@@](C)=O | 5 |
| COC(=O)[C@@H](O)[C@H](O)C[S@](C)=O | 5 |

C8H16N2 (±0.8 kJ/mol)

| isomer | relative enthalpy (kJ/mol) |
| --- | --- |
| NC[C@@H]1CC[C@@H]2CCN[C@@H]21 | 0 |
| NC[C@@H]1CC[C@H]2CCN[C@@H]21 | 46 |
| NC[C@@H]1CC[C@@H]2CCN[C@H]21 | 49 |
| NC[C@@H]1CC[C@H]2CCN[C@H]21 | 4 |